**Computed enthalpies of isomers (isolated molecules, 298.15 K)**

C13H14N2OS (±0.03 eV):

| isomer | relative enthalpy (eV) |
| --- | --- |
| Nc1ccc(CC(=O)NCc2cccs2)cc1 | 0.000 |
| N[C@H](C(=O)NCc1cccs1)c1ccccc1 | 0.211 |
| Nc1ccc(CN(C=O)Cc2cccs2)cc1 | 0.365 |
| CSc1ccnc2cc(C(C)=O)cc(CN)c12 | 0.469 |
| CN(Cc1cccs1)C(=O)Cc1ccncc1 | 0.590 |
| c1ccc2c(c1)CCC[C@H]2OCc1ncns1 | 0.617 |
| N=C(Cc1ccc(N)cc1)OCc1cccs1 | 0.718 |
| CNc1cnc(Oc2ccccc2)cc1SC | 0.946 |
| CC(C)c1ccccc1Sc1nnccc1O | 1.380 |
| C=C[C@H](N/C=C/c1ccc(C#N)cc1)[S@@](C)=O | 2.450 |
| C=C[C@H](N/C=C\[S@](C)=O)c1ccc(C#N)cc1 | 2.488 |
| C#Cc1cc(NO)ccc1/N=C/[C@H]1CCCS1 | 4.051 |

C19H32O2S (±0.014 eV):

| isomer | relative enthalpy (eV) |
| --- | --- |
| O[C@]12CCC[C@H](CO[C@H]3CCC[C@H]4CCCC[C@@H]43)[C@@H]1CCS2 | 0.000 |
| O[C@]12CCC[C@@H](CO[C@H]3CCC[C@@H]4CCCC[C@H]43)[C@H]1CCS2 | 0.330 |
| O[C@]12CCC[C@H](CO[C@@H]3CCC[C@@H]4CCCC[C@@H]43)[C@@H]1CCS2 | 0.378 |
| O[C@]12CCC[C@H](CO[C@@H]3CCC[C@H]4CCCC[C@H]43)[C@@H]1CCS2 | 0.434 |